## Conformers (computed, gas phase, atoms numbered as in the SMILES, hydrogens last, machine-learned potential, ±0.1 kcal/mol)

### O=C(N/C(=C/n1cnnn1)C1(O)CC1)[C@H]1CCCCOC1

conformer,shape,ΔE (kcal/mol)
1,O1-C2-N3-C4 1°; C2-N3-C4-C5 3°; C4-C5-N6-C7 139°; N3-C4-C11-O12 -90°; C4-C11-O12-H25 -73°; hydrogen bond N3-H···O20 2.02 Å; hydrogen bond O12-H···N10 2.13 Å,0.00
2,O1-C2-N3-C4 7°; C2-N3-C4-C5 -4°; C4-C5-N6-C7 139°; N3-C4-C11-O12 -86°; C4-C11-O12-H25 -73°; hydrogen bond O12-H···N10 2.15 Å,3.62
3,O1-C2-N3-C4 7°; C2-N3-C4-C5 -2°; C4-C5-N6-C7 140°; N3-C4-C11-O12 -87°; C4-C11-O12-H25 -73°; hydrogen bond O12-H···N10 2.16 Å,4.28
4,O1-C2-N3-C4 -2°; C2-N3-C4-C5 -138°; C4-C5-N6-C7 -36°; N3-C4-C11-O12 -96°; C4-C11-O12-H25 66°; hydrogen bond O12-H···O1 1.94 Å,4.38
5,O1-C2-N3-C4 3°; C2-N3-C4-C5 -141°; C4-C5-N6-C7 -36°; N3-C4-C11-O12 -97°; C4-C11-O12-H25 66°; hydrogen bond O12-H···O1 1.95 Å,4.44

### O=C(N/C(=N\O)ONc1nnsn1)c1ccnc2ccccc12

conformer,shape,ΔE (kcal/mol)
1,O1-C2-N3-C4 -11°; C2-N3-C4-N5 -165°; C4-N5-O6-H25 -179°; N3-C4-O7-N8 61°; C4-O7-N8-C9 133°; hydrogen bond N8-H···O1 2.04 Å,0.00
2,O1-C2-N3-C4 -3°; C2-N3-C4-N5 -162°; C4-N5-O6-H25 -179°; N3-C4-O7-N8 57°; C4-O7-N8-C9 130°; hydrogen bond N8-H···O1 2.10 Å,0.53
3,O1-C2-N3-C4 12°; C2-N3-C4-N5 150°; C4-N5-O6-H25 176°; N3-C4-O7-N8 -36°; C4-O7-N8-C9 -50°; hydrogen bond N8-H···O1 1.87 Å,1.09
4,O1-C2-N3-C4 -156°; C2-N3-C4-N5 -172°; C4-N5-O6-H25 -178°; N3-C4-O7-N8 50°; C4-O7-N8-C9 -159°,1.32
5,O1-C2-N3-C4 -150°; C2-N3-C4-N5 158°; C4-N5-O6-H25 -174°; N3-C4-O7-N8 162°; C4-O7-N8-C9 -69°,1.94